**Calculated isomers (gas phase, 298.15 K, ±1 kJ/mol)**

C11H14FNO3S

isomer: relative enthalpy (kJ/mol)
- CO/C(CS(C)(=O)=O)=N/Cc1ccc(F)cc1: 0.0
- CO/C(CS(C)(=O)=O)=N\Cc1ccc(F)cc1: 9.9

C9H9ClN2O2

- NC(=O)/C(Cc1ccc(Cl)cc1)=N/O: 0.0
- NC(=O)/C(Cc1ccc(Cl)cc1)=N\O: 14.5

C11H15NOSi

- C=C([SiH3])CO/C=C\c1ccc(N)cc1: 0.0
- C=C([SiH3])CO/C=C/c1ccc(N)cc1: 1.3